**Calculated conformers of CC[C@H]1CC[C@@H](C(=O)N2CCCC2)[C@@H](S(=O)(=O)NC2CC2)C1 (gas phase, atoms numbered as in the SMILES, hydrogens last, machine-learned potential, ±0.1 kcal/mol)**

conformer,shape,ΔE (kcal/mol)
1,C1-C2-C3-C4 72°; C5-C6-C7-O8 69°; C6-C7-N9-C10 -13°; C6-C14-S15-O16 -158°; C14-S15-N18-C19 84°; hydrogen bond N18-H···O8 1.96 Å,0.00
2,C1-C2-C3-C4 170°; C5-C6-C7-O8 99°; C6-C7-N9-C10 -6°; C6-C14-S15-O16 160°; C14-S15-N18-C19 -159°; C2 on C3 axial; C7 on C6 equatorial; S15 on C14 axial; hydrogen bond N18-H···O8 1.87 Å,4.61
3,C1-C2-C3-C4 171°; C5-C6-C7-O8 55°; C6-C7-N9-C10 -173°; C6-C14-S15-O16 179°; C14-S15-N18-C19 -84°,5.78
4,C1-C2-C3-C4 71°; C5-C6-C7-O8 -130°; C6-C7-N9-C10 18°; C6-C14-S15-O16 -169°; C14-S15-N18-C19 -73°; hydrogen bond N18-H···O8 2.01 Å,6.18
5,C1-C2-C3-C4 -72°; C5-C6-C7-O8 25°; C6-C7-N9-C10 -173°; C6-C14-S15-O16 -62°; C14-S15-N18-C19 91°,7.14